## Electron affinities of radicals, calculated (gas phase, 298.15 K, ±0.5 kcal/mol)

radical: anion | electron affinity (kcal/mol)
- [CH2]S(=O)(=O)C[SiH2]c1ccccc1: [CH2-]S(=O)(=O)C[SiH2]c1ccccc1 | 55.7
- [CH2]S(=O)(=O)[SiH2]Cc1ccccc1: [CH2-]S(=O)(=O)[SiH2]Cc1ccccc1 | 57.5
- CS(=O)(=O)C[SiH2]C[O]: CS(=O)(=O)C[SiH2]C[O-] | 57.7
- [CH2]S(=O)(=O)C[SiH2]CO: [CH2-]S(=O)(=O)C[SiH2]CO | 60.7
- [CH2]S(=O)(=O)[SiH2]CB(O)O: [CH2-]S(=O)(=O)[SiH2]CB(O)O | 64.1
- CS(=O)(=O)[CH][SiH2]c1ccccc1: CS(=O)(=O)[CH-][SiH2]c1ccccc1 | 65.6
- CS(=O)(=O)[CH][SiH2]CO: CS(=O)(=O)[CH-][SiH2]CO | 68.5
- CS(=O)(=O)[SiH2]CB([O])O: CS(=O)(=O)[SiH2]CB([O-])O | 74.1